Conformers (calculated, isolated molecules, atoms numbered as in the SMILES, hydrogens last, ±0.1 kcal/mol):

C(=C\Oc1ccccc1)/C=N/[C@@H]1CO1:

| conformer | shape | relative energy (kcal/mol) |
| --- | --- | --- |
| 1 | C1-C2-O3-C4 -159°; C2-O3-C4-C5 32°; C2-C1-C10-N11 -179°; C10-N11-C12-C13 79° | 0.00 |
| 2 | C1-C2-O3-C4 161°; C2-O3-C4-C5 150°; C2-C1-C10-N11 -179°; C10-N11-C12-C13 79° | 0.03 |
| 3 | C1-C2-O3-C4 -4°; C2-O3-C4-C5 -79°; C2-C1-C10-N11 180°; C10-N11-C12-C13 77° | 0.20 |
| 4 | C1-C2-O3-C4 162°; C2-O3-C4-C5 148°; C2-C1-C10-N11 -179°; C10-N11-C12-C13 -150° | 1.54 |

C(/C=C/c1ccccc1)=N/c1ccco1:

| conformer | shape | relative energy (kcal/mol) |
| --- | --- | --- |
| 1 | N10-C1-C2-C3 180°; C2-C3-C4-C5 178°; C1-N10-C11-C12 -179° | 0.00 |
| 2 | N10-C1-C2-C3 -180°; C2-C3-C4-C5 -172°; C1-N10-C11-C12 -178° | 0.05 |
| 3 | N10-C1-C2-C3 26°; C2-C3-C4-C5 173°; C1-N10-C11-C12 -139° | 6.27 |
| 4 | N10-C1-C2-C3 -38°; C2-C3-C4-C5 166°; C1-N10-C11-C12 166° | 6.35 |

C(=C/c1ccccc1)/C=N/c1ccco1:

| conformer | shape | relative energy (kcal/mol) |
| --- | --- | --- |
| 1 | C1-C2-C3-C4 -142°; C2-C1-C9-N10 -176°; C9-N10-C11-C12 178° | 0.00 |
| 2 | C1-C2-C3-C4 141°; C2-C1-C9-N10 176°; C9-N10-C11-C12 -18° | 2.16 |